Electron affinities of radicals, calculated (gas phase, 298.15 K, ±0.03 eV)

| radical | anion | electron affinity (eV) |
| --- | --- | --- |
| CC(C)(C)C1=C[N]C(c2ccccc2)=N1 | CC(C)(C)c1c[n-]c(-c2ccccc2)n1 | 2.598 |